One bond to hydrogen stretched or pressed: calculated positions (Å) and forces (kJ/mol/Å, ±0.9); atoms in the order of the SMILES, hydrogens last

molecule,bond,relaxed length (Å),length (Å),"force on H, away from its neighbour (kJ/mol/Å)",energy above the relaxed shape (kJ/mol)
C#CC[C@@H](Cl)Cc1ccccc1,C4–H16,1.088,1.002,352.3,13.8
CC(C)C=S,C1–H6,1.088,1.415,-434.7,96.0

C#CC[C@@H](Cl)Cc1ccccc1

atom x y z Fx Fy Fz
C1 -0.652 0.762 3.561 -2.8 2.4 2.8
C2 -0.028 0.030 2.834 0.6 1.1 0.4
C3 0.751 -0.823 1.940 -5.3 -6.0 -3.9
C4 1.745 -0.007 1.119 -215.7 -159.7 -207.3
Cl5 2.767 -1.158 0.193 0.7 -1.4 -1.6
C6 1.102 1.014 0.182 -4.6 -1.5 -2.0
C7 0.103 0.443 -0.787 1.5 1.2 -1.5
C8 -1.244 0.343 -0.435 0.0 0.3 -0.6
C9 -2.170 -0.202 -1.318 -1.8 1.2 3.5
C10 -1.761 -0.649 -2.569 -0.2 -1.5 -3.0
C11 -0.423 -0.546 -2.932 1.4 0.6 1.7
C12 0.502 -0.003 -2.047 -2.4 -0.7 -0.8
H13 -1.209 1.393 4.210 2.0 -1.9 -2.0
H14 1.297 -1.563 2.524 0.5 0.7 0.4
H15 0.085 -1.365 1.267 -0.6 -0.3 0.8
H16 2.377 0.468 1.734 225.2 165.6 214.5
H17 1.901 1.524 -0.357 -0.5 -0.3 -0.2
H18 0.612 1.753 0.819 0.5 -0.2 -0.5
H19 -1.566 0.696 0.536 -0.6 -0.3 -0.2
H20 -3.210 -0.271 -1.030 1.1 -0.1 -0.6
H21 -2.481 -1.069 -3.257 0.7 0.4 0.3
H22 -0.099 -0.886 -3.906 0.2 -0.1 -0.4
H23 1.542 0.074 -2.333 -0.2 0.1 0.4

CC(C)C=S

atom x y z Fx Fy Fz
C1 0.895 -0.162 1.076 -40.7 188.7 287.5
C2 0.036 0.415 -0.048 -6.7 18.5 23.2
C3 0.212 -0.397 -1.333 8.0 -5.9 4.9
C4 -1.404 0.387 0.360 -1.0 1.2 -0.1
S5 -2.385 1.662 0.480 0.8 -0.3 -0.3
H6 0.757 0.590 2.267 43.8 -232.8 -364.5
H7 1.945 -0.160 0.786 0.4 17.5 23.0
H8 0.607 -1.194 1.287 -4.4 14.3 25.1
H9 0.314 1.453 -0.230 0.7 -0.7 -0.3
H10 -0.379 0.021 -2.147 0.2 1.6 2.8
H11 -0.100 -1.431 -1.179 -0.1 -1.3 -1.1
H12 1.259 -0.401 -1.633 -1.1 -0.3 -0.7
H13 -1.789 -0.609 0.586 0.1 -0.6 0.6